## Vibrations, computed (gas phase, harmonic)

### CC/C(O)=C/c1ccc(OC)cc1, C11H14O2

Harmonic vibrations (cm^-1): 44, 54, 70, 96, 114, 186, 220, 226, 268, 270, 310, 348, 409, 429, 451, 509, 527, 544, 590, 645, 668, 731, 780, 784, 805, 832, 842, 867, 889, 963, 981, 999, 1030, 1082, 1086, 1104, 1126, 1171, 1183, 1196, 1214, 1226, 1283, 1284, 1324, 1336, 1339, 1377, 1402, 1417, 1449, 1480, 1483, 1505, 1507, 1517, 1518, 1553, 1618, 1662, 1722, 3022, 3042, 3046, 3090, 3101, 3121, 3136, 3158, 3170, 3180, 3185, 3205, 3219, 3770
Zero-point energy: 598.7 kJ/mol
Entropy at 298.15 K (vibrations below 60 cm^-1 counted as 60): 472.8 J/(mol K)
Rotational constants (GHz): 2.522, 0.321, 0.296

### CC/C(O)=C\c1ccc(OC)cc1, C11H14O2

Harmonic vibrations (cm^-1): 40, 59, 80, 104, 137, 192, 215, 240, 259, 272, 316, 346, 398, 422, 434, 464, 509, 534, 587, 618, 648, 727, 781, 800, 811, 824, 827, 853, 895, 953, 976, 1006, 1031, 1082, 1084, 1100, 1127, 1183, 1196, 1203, 1213, 1228, 1256, 1286, 1314, 1335, 1341, 1352, 1412, 1438, 1456, 1480, 1492, 1504, 1506, 1518, 1519, 1554, 1620, 1663, 1720, 3019, 3042, 3050, 3086, 3111, 3119, 3119, 3135, 3157, 3176, 3191, 3205, 3220, 3825
Zero-point energy: 598.1 kJ/mol
Entropy at 298.15 K (vibrations below 60 cm^-1 counted as 60): 471.2 J/(mol K)
Rotational constants (GHz): 1.886, 0.366, 0.316